Geometry and vibrations, computed (gas phase, Å, at the energy minimum)

CC#CC(=O)CCC(=O)[S@](C)=O, C8H10O3S

Vibrational wavenumbers, cm⁻¹: 7, 26, 37, 64, 85, 98, 138, 175, 206, 226, 237, 274, 317, 322, 360, 374, 405, 484, 518, 549, 568, 684, 714, 734, 920, 950, 959, 983, 992, 1000, 1051, 1058, 1066, 1123, 1184, 1211, 1247, 1330, 1377, 1398, 1418, 1447, 1456, 1458, 1470, 1486, 1490, 1729, 1785, 2293, 3051, 3053, 3054, 3058, 3098, 3116, 3131, 3136, 3164, 3167
Zero-point energy: 433.7 kJ/mol
Entropy at 298.15 K (vibrations below 60 cm^-1 counted as 60): 506.0 J/(mol K)
Rotational constants (GHz): 2.154, 0.336, 0.328

22
C8H10O3S
C -1.848 -0.257 0.464
C 0.551 0.440 0.425
C 1.836 0.558 1.084
H -2.176 0.729 0.138
H -2.157 0.073 -4.134
H 4.055 0.818 3.408
C -0.545 -0.214 1.235
H 4.772 -0.168 2.132
C -1.727 -1.143 -0.744
H -0.655 0.339 2.169
C -1.657 -0.218 -3.214
H -2.655 -0.662 1.079
H 4.740 1.589 1.971
O 0.370 0.841 -0.706
O -3.747 0.396 -1.678
O -0.964 -2.059 -0.881
H -1.143 0.626 -2.760
C 4.184 0.726 2.332
H -0.204 -1.217 1.501
S -2.950 -0.784 -2.092
H -0.975 -1.047 -3.389
C 2.894 0.632 1.663

CC(=O)C(=O)CCC(=O)C(=O)O, C7H8O5

Vibrational wavenumbers, cm⁻¹: 20, 40, 41, 75, 114, 120, 166, 200, 243, 320, 338, 357, 389, 420, 525, 537, 586, 594, 667, 689, 710, 772, 781, 923, 942, 969, 1025, 1050, 1076, 1103, 1191, 1233, 1248, 1283, 1381, 1396, 1411, 1434, 1442, 1450, 1467, 1472, 1763, 1769, 1772, 1844, 3058, 3058, 3070, 3106, 3117, 3130, 3176, 3673
Zero-point energy: 387.2 kJ/mol
Entropy at 298.15 K (vibrations below 60 cm^-1 counted as 60): 470.6 J/(mol K)
Rotational constants (GHz): 2.290, 0.431, 0.415

20
C7H8O5
H -1.331 -2.545 -3.386
C -0.472 -1.907 -1.555
H 1.502 0.063 2.276
H -1.407 3.011 1.869
C -0.008 1.283 1.489
O -0.502 -2.993 -1.021
C -0.973 -1.625 -2.937
H 1.344 -1.758 0.596
H 1.877 0.750 0.720
O -1.193 1.056 1.377
O 0.219 0.360 -1.324
C 1.080 0.274 1.290
C 0.572 -0.987 0.627
H -0.178 -1.185 -3.536
O 1.569 3.009 2.059
O -0.607 3.527 2.062
C 0.122 -0.719 -0.785
H -0.264 -1.426 1.171
H -1.772 -0.886 -2.891
C 0.422 2.700 1.899

CC(=O)C(=O)CCC(=O)C(F)F, C7H8F2O3

Vibrational wavenumbers, cm⁻¹: 18, 30, 38, 53, 103, 122, 158, 189, 221, 254, 323, 334, 378, 420, 526, 558, 563, 602, 614, 689, 751, 769, 923, 938, 974, 1029, 1059, 1088, 1108, 1142, 1188, 1220, 1254, 1286, 1374, 1380, 1393, 1407, 1420, 1446, 1454, 1468, 1472, 1766, 1772, 1794, 3056, 3059, 3066, 3103, 3117, 3128, 3134, 3174
Zero-point energy: 382.2 kJ/mol
Entropy at 298.15 K (vibrations below 60 cm^-1 counted as 60): 477.5 J/(mol K)
Rotational constants (GHz): 2.300, 0.413, 0.395

20
C7H8F2O3
H -3.098 1.967 -0.968
C -0.963 0.577 0.189
H 1.191 -1.712 1.610
C 0.606 -1.266 0.803
C -1.436 2.027 0.362
O 1.737 -0.045 -0.930
H -0.162 -1.993 0.535
F 1.327 -3.361 -1.053
H -0.552 -0.048 2.162
C -2.242 2.606 -0.758
H -1.638 2.625 -1.665
F 3.117 -2.750 0.042
H 2.734 -2.174 -1.836
O -1.393 -0.089 -0.724
O -1.153 2.617 1.380
H -2.561 3.608 -0.495
C 2.218 -2.356 -0.896
C 1.512 -1.100 -0.386
H 0.759 0.813 1.404
C -0.002 0.054 1.225

CC(=O)C(=O)CCC(=O)Cl, C6H7ClO3

Vibrational wavenumbers, cm⁻¹: 28, 42, 46, 95, 123, 179, 232, 257, 323, 340, 420, 459, 482, 529, 588, 603, 717, 740, 916, 937, 957, 991, 1034, 1062, 1093, 1197, 1245, 1285, 1377, 1398, 1414, 1444, 1451, 1467, 1472, 1766, 1772, 1844, 3057, 3065, 3075, 3113, 3125, 3129, 3175
Zero-point energy: 323.4 kJ/mol
Entropy at 298.15 K (vibrations below 60 cm^-1 counted as 60): 440.8 J/(mol K)
Rotational constants (GHz): 2.937, 0.506, 0.484

17
C6H7ClO3
Cl -2.318 -2.457 2.527
C 0.258 -1.112 -0.363
O 0.266 0.748 1.149
C -1.707 -1.588 1.098
C 0.779 2.768 -0.759
H -0.378 -1.181 -1.245
C 0.397 0.339 0.018
H 0.302 -1.791 1.697
O 1.012 0.868 -2.207
C 0.758 1.314 -1.111
H -0.252 -3.005 0.561
H 1.083 3.345 -1.625
O -2.406 -0.848 0.492
H 1.240 -1.471 -0.673
H 1.455 2.937 0.078
C -0.278 -1.939 0.788
H -0.212 3.075 -0.425